Deprotonation enthalpies (calculated, gas phase, 298.15 K, from a machine-learned potential, ±0.5 kcal/mol):

C=CC(O)C(O)CSC:

{"ion_formed": "C=CC(O)C([O-])CSC", "atom": "O", "deprotonation_enthalpy_kcal_per_mol": 353.3}
{"ion_formed": "C=CC([O-])C(O)CSC", "atom": "O", "deprotonation_enthalpy_kcal_per_mol": 357.0}

N#Cc1ccc(CNC(=O)CS)cc1:

{"ion_formed": "N#Cc1ccc(CNC(=O)C[S-])cc1", "atom": "S", "deprotonation_enthalpy_kcal_per_mol": 333.4}
{"ion_formed": "N#Cc1ccc(C[N-]C(=O)CS)cc1", "atom": "N", "deprotonation_enthalpy_kcal_per_mol": 340.4}
{"ion_formed": "N#Cc1ccc(CNC(=O)[CH-]S)cc1", "atom": "C", "deprotonation_enthalpy_kcal_per_mol": 352.4}